## Computed conformers (isolated molecules, atoms numbered as in the SMILES, hydrogens last, ±0.1 kcal/mol)

### COC(=O)/C=C(\O)C[C@H]1CO1

conformer: shape, ΔE (kcal/mol)
- 1: C1-O2-C3-O4 0°; O2-C3-C5-C6 179°; C5-C6-O7-H16 0°; C5-C6-C8-C9 113°; C6-C8-C9-C10 -148°; hydrogen bond O7-H···O4 1.72 Å, 0.00
- 2: C1-O2-C3-O4 0°; O2-C3-C5-C6 180°; C5-C6-O7-H16 0°; C5-C6-C8-C9 -117°; C6-C8-C9-C10 93°; hydrogen bond O7-H···O4 1.72 Å, 0.01
- 3: C1-O2-C3-O4 0°; O2-C3-C5-C6 -180°; C5-C6-O7-H16 1°; C5-C6-C8-C9 15°; C6-C8-C9-C10 -146°; hydrogen bond O7-H···O4 1.71 Å, 0.01
- 4: C1-O2-C3-O4 0°; O2-C3-C5-C6 -180°; C5-C6-O7-H16 0°; C5-C6-C8-C9 -7°; C6-C8-C9-C10 91°; hydrogen bond O7-H···O4 1.72 Å, 0.39
- 5: C1-O2-C3-O4 0°; O2-C3-C5-C6 179°; C5-C6-O7-H16 0°; C5-C6-C8-C9 -97°; C6-C8-C9-C10 -13°; hydrogen bond O7-H···O4 1.72 Å, 0.60

### COC(=O)[C@H]1N[C@H]1c1ccc(F)cc1

- 1: C1-O2-C3-O4 -1°; O2-C3-C5-N6 172°; N6-C7-C8-C9 -38°, 0.00
- 2: C1-O2-C3-O4 3°; O2-C3-C5-N6 -8°; N6-C7-C8-C9 171°, 1.62

### C#CC[C@@H]1C=C[C@H](P(C)C)C=C1

- 1: C2-C3-C4-C5 -61°; C6-C7-P8-C9 -52°, 0.00
- 2: C2-C3-C4-C5 -175°; C6-C7-P8-C9 -52°, 0.06
- 3: C2-C3-C4-C5 -62°; C6-C7-P8-C9 68°, 0.68
- 4: C2-C3-C4-C5 65°; C6-C7-P8-C9 180°, 1.16
- 5: C2-C3-C4-C5 63°; C6-C7-P8-C9 68°, 1.90

### CC(=O)CSSCOC(C)=O

- 1: C1-C2-C4-S5 63°; C2-C4-S5-S6 46°; C4-S5-S6-C7 71°; S5-S6-C7-O8 60°; S6-C7-O8-C9 -104°, 0.00
- 2: C1-C2-C4-S5 45°; C2-C4-S5-S6 85°; C4-S5-S6-C7 -88°; S5-S6-C7-O8 72°; S6-C7-O8-C9 167°, 0.61
- 3: C1-C2-C4-S5 -60°; C2-C4-S5-S6 87°; C4-S5-S6-C7 86°; S5-S6-C7-O8 -78°; S6-C7-O8-C9 -80°, 1.04
- 4: C1-C2-C4-S5 -85°; C2-C4-S5-S6 86°; C4-S5-S6-C7 84°; S5-S6-C7-O8 -78°; S6-C7-O8-C9 -80°, 1.05
- 5: C1-C2-C4-S5 -91°; C2-C4-S5-S6 75°; C4-S5-S6-C7 87°; S5-S6-C7-O8 -131°; S6-C7-O8-C9 83°, 1.41